Bonds broken and formed, computed (gas phase, 298.15 K, bond dissociation enthalpies in kcal/mol, machine-learned potential, ±0.5 kcal/mol)

C=C(C)CC(C=O)C1CC1 + hydrogen, [H][H] → C=C(C)CCC1CC1 + formaldehyde, C=O: ΔH -0.8 kcal/mol
  broken: C-C in C=C(C)CC(C=O)C1CC1 80.1, H-H in hydrogen, [H][H] 104.1
  formed: C-H in C=C(C)CCC1CC1 96.9, C-H in formaldehyde, C=O 88.1